Calculated reaction enthalpies from bond strengths (gas phase, 298.15 K, bond dissociation enthalpies in kcal/mol, from a machine-learned potential, ±0.5 kcal/mol)

OCc1cn[nH]c1 + ClCl (chlorine) → Cl (hydrogen chloride) + OCc1c[nH]nc1Cl; broken H-C in OCc1cn[nH]c1 117.6, Cl-Cl in ClCl (chlorine) 57.8; formed H-Cl in Cl (hydrogen chloride) 103.0, C-Cl in OCc1c[nH]nc1Cl 100.3; ΔH 175.4 - 203.3 = -27.9 kcal/mol